## Computed vibrations (gas phase, harmonic)

### C=CC[C@H](C(=O)O)C(=O)OC, C7H10O4

Harmonic vibrations (cm^-1): 46, 60, 80, 88, 135, 155, 171, 202, 252, 314, 346, 387, 407, 438, 635, 666, 729, 740, 781, 803, 883, 915, 947, 949, 994, 1016, 1030, 1064, 1125, 1184, 1213, 1235, 1250, 1275, 1287, 1327, 1346, 1407, 1448, 1459, 1485, 1494, 1498, 1504, 1694, 1754, 1838, 3049, 3074, 3101, 3128, 3143, 3157, 3161, 3193, 3239, 3547
Zero-point energy: 105.6 kcal/mol
Entropy at 298.15 K (vibrations below 60 cm^-1 counted as 60): 452.0 J/(mol K)
Rotational constants (GHz): 1.365, 0.888, 0.656

### CC(C)(C)[C@H]1CCC(=O)[C@@H](Cl)C1, C10H17ClO

Harmonic vibrations (cm^-1): 23, 63, 111, 142, 175, 220, 246, 256, 268, 274, 301, 334, 345, 361, 389, 436, 449, 498, 528, 558, 695, 739, 775, 829, 851, 900, 943, 950, 951, 959, 986, 998, 1040, 1046, 1073, 1097, 1118, 1133, 1163, 1209, 1241, 1262, 1267, 1273, 1295, 1321, 1339, 1352, 1363, 1381, 1397, 1404, 1406, 1433, 1479, 1487, 1492, 1495, 1499, 1508, 1516, 1519, 1529, 1794, 2974, 3027, 3029, 3030, 3034, 3043, 3049, 3065, 3099, 3102, 3104, 3106, 3113, 3117, 3119, 3121, 3126
Zero-point energy: 159.7 kcal/mol
Entropy at 298.15 K (vibrations below 60 cm^-1 counted as 60): 465.1 J/(mol K)
Rotational constants (GHz): 1.355, 0.493, 0.405